**Computed proton affinities (isolated molecules, 298.15 K, ±2 kJ/mol)**

C=Cc1cc(Br)on1

| ion formed | atom | proton affinity (kJ/mol) |
| --- | --- | --- |
| C=Cc1cc(Br)o[nH+]1 | N | 860 |

N#CCc1c[nH]c(=O)nc1N

| ion formed | atom | proton affinity (kJ/mol) |
| --- | --- | --- |
| N#CCc1c[nH]c(=O)[nH+]c1N | N | 933 |
| N#CCc1c[nH]c(=O)nc1[NH3+] | N | 818 |
| [NH+]#CCc1c[nH]c(=O)nc1N | N | 772 |

C#CCCCCCCO

| ion formed | atom | proton affinity (kJ/mol) |
| --- | --- | --- |
| C#CCCCCCC[OH2+] | O | 839 |